# Effects of one substituent, computed (isolated molecules, 298.15 K, from a machine-learned potential, ±2 kJ/mol)

## Bond dissociation enthalpy

| substituent | molecule | product | bond dissociation enthalpy (kJ/mol) |
| --- | --- | --- | --- |
| methylsulfonyl | CC(Cc1ccccc1)CS(C)(=O)=O | C[C](Cc1ccccc1)CS(C)(=O)=O + [H] | 396.8 |
| tert-butyl | CC(Cc1ccccc1)CC(C)(C)C | C[C](Cc1ccccc1)CC(C)(C)C + [H] | 397.8 |
| methylthio | CSCC(C)Cc1ccccc1 | CSC[C](C)Cc1ccccc1 + [H] | 399.5 |
| mercapto | CC(CS)Cc1ccccc1 | C[C](CS)Cc1ccccc1 + [H] | 399.6 |
| chloro | CC(CCl)Cc1ccccc1 | C[C](CCl)Cc1ccccc1 + [H] | 400.1 |
| acetyl | CC(=O)CC(C)Cc1ccccc1 | C[C](CC(C)=O)Cc1ccccc1 + [H] | 401.7 |
| trifluoromethyl | CC(Cc1ccccc1)CC(F)(F)F | C[C](Cc1ccccc1)CC(F)(F)F + [H] | 402.8 |
| nitro | CC(Cc1ccccc1)C[N+](=O)[O-] | C[C](Cc1ccccc1)C[N+](=O)[O-] + [H] | 403.1 |
| aminomethyl | CC(CCN)Cc1ccccc1 | C[C](CCN)Cc1ccccc1 + [H] | 404.5 |
| amino | CC(CN)Cc1ccccc1 | C[C](CN)Cc1ccccc1 + [H] | 404.8 |
| acetoxy | CC(=O)OCC(C)Cc1ccccc1 | C[C](COC(C)=O)Cc1ccccc1 + [H] | 405.0 |
| carboxy | CC(CC(=O)O)Cc1ccccc1 | C[C](CC(=O)O)Cc1ccccc1 + [H] | 405.5 |
| phenyl | CC(Cc1ccccc1)Cc1ccccc1 | C[C](Cc1ccccc1)Cc1ccccc1 + [H] | 405.9 |
| vinyl | C=CCC(C)Cc1ccccc1 | C=CC[C](C)Cc1ccccc1 + [H] | 405.9 |
| hydroxy | CC(CO)Cc1ccccc1 | C[C](CO)Cc1ccccc1 + [H] | 406.0 |
| formyl | CC(CC=O)Cc1ccccc1 | C[C](CC=O)Cc1ccccc1 + [H] | 406.3 |
| methyl | CCC(C)Cc1ccccc1 | CC[C](C)Cc1ccccc1 + [H] | 406.7 |
| cyclopropyl | CC(Cc1ccccc1)CC1CC1 | C[C](Cc1ccccc1)CC1CC1 + [H] | 407.2 |
| methoxy | COCC(C)Cc1ccccc1 | COC[C](C)Cc1ccccc1 + [H] | 409.0 |
| ethynyl | C#CCC(C)Cc1ccccc1 | C#CC[C](C)Cc1ccccc1 + [H] | 410.7 |

## Deprotonation enthalpy

| substituent | molecule | product | deprotonation enthalpy (kJ/mol) |
| --- | --- | --- | --- |
| nitro | CC(=O)NCC(N)C[N+](=O)[O-] | CC(=O)NCC(N)[CH-][N+](=O)[O-] | 1430.0 |
| formyl | CC(=O)NCC(N)CC=O | CC(=O)NCC(N)[CH-]C=O | 1445.1 |
| acetyl | CC(=O)CC(N)CNC(C)=O | CC(=O)[CH-]C(N)CNC(C)=O | 1454.8 |
| methylsulfonyl | CC(=O)NCC(N)CS(C)(=O)=O | CC(=O)NCC(N)[CH-]S(C)(=O)=O | 1492.3 |
| methoxycarbonyl | COC(=O)CC(N)CNC(C)=O | COC(=O)[CH-]C(N)CNC(C)=O | 1492.3 |
| carbamoyl | CC(=O)NCC(N)CC(N)=O | CC(=O)NCC(N)[CH-]C(N)=O | 1500.9 |
| carboxy | CC(=O)NCC(N)CC(=O)O | CC(=O)NCC(N)[CH-]C(=O)O | 1507.6 |
| cyano | CC(=O)NCC(N)CC#N | CC(=O)NCC(N)[CH-]C#N | 1510.3 |